Geometry, calculated (gas phase, Å, at the energy minimum):

CS[C@@H](NC(=O)O)C(=O)O, C4H7NO4S:

Rotational constants (GHz): 1.402, 0.888, 0.638

17
C4H7NO4S
C 0.9906 -0.5900 2.0832
S 0.0043 -1.6486 1.0123
C -0.6118 -0.3563 -0.1232
N 0.4157 0.3054 -0.8621
C 0.7946 1.5680 -0.5584
O 0.3890 2.2227 0.3747
O 1.7164 2.0115 -1.4405
C -1.5588 -1.0392 -1.0886
O -1.2893 -1.2794 -2.2349
O -2.7206 -1.3566 -0.5069
H 1.4375 -1.2455 2.8266
H 0.3672 0.1521 2.5746
H 1.7789 -0.0994 1.5188
H -1.1466 0.3870 0.4651
H 0.7482 -0.1229 -1.7096
H 1.9348 2.9059 -1.1589
H -3.2502 -1.8146 -1.1722

CC#C[C@@H](O)Cc1ccc(OC)cc1, C12H14O2:

Rotational constants (GHz): 1.098, 0.379, 0.320

28
C12H14O2
C 3.1838 1.3823 2.5815
C 2.7584 0.1935 1.8501
C 2.4031 -0.7924 1.2520
C 1.9336 -1.9759 0.5197
O 0.9010 -2.6500 1.2207
C 1.4960 -1.6196 -0.9109
C 0.3081 -0.7016 -0.9412
C 0.4664 0.6889 -0.9660
C -0.6271 1.5349 -0.9558
C -1.9200 1.0084 -0.9129
O -2.9292 1.9201 -0.9121
C -4.2480 1.4121 -0.8961
C -2.1026 -0.3695 -0.8842
C -0.9862 -1.2078 -0.9027
H 2.4484 2.1786 2.4815
H 4.1357 1.7473 2.2008
H 3.3044 1.1596 3.6399
H 2.7479 -2.6973 0.4579
H 0.1780 -2.0244 1.3288
H 2.3423 -1.1636 -1.4260
H 1.2576 -2.5565 -1.4148
H 1.4632 1.1078 -0.9956
H -0.5081 2.6086 -0.9844
H -4.9021 2.2766 -0.9289
H -4.4373 0.7797 -1.7650
H -4.4420 0.8430 0.0149
H -3.0900 -0.8031 -0.8571
H -1.1353 -2.2800 -0.8940